Calculated positions (Å), relaxed molecules. Atoms in the order of the SMILES, hydrogens last

CO/C=C(\O)Cc1ccc(C(F)(F)F)cc1:

27
CO/C=C(\O)Cc1ccc(C(F)(F)F)cc1
C 3.227 0.594 2.312
O 2.603 -0.676 2.220
C 1.432 -0.649 1.500
C 0.447 -1.472 1.867
O 0.569 -2.279 2.959
C -0.857 -1.657 1.163
C -1.036 -0.747 -0.019
C -0.613 -1.140 -1.286
C -0.745 -0.289 -2.378
C -1.303 0.969 -2.201
C -1.484 1.900 -3.361
F -1.068 3.140 -3.069
F -2.774 2.006 -3.716
F -0.812 1.500 -4.444
C -1.735 1.377 -0.941
C -1.599 0.519 0.141
H 4.166 0.448 2.837
H 2.602 1.297 2.863
H 3.428 0.996 1.317
H 1.382 -0.002 0.636
H 1.441 -2.110 3.334
H -0.930 -2.700 0.849
H -1.659 -1.495 1.888
H -0.173 -2.119 -1.420
H -0.414 -0.601 -3.357
H -2.170 2.357 -0.811
H -1.928 0.834 1.121

Double bond: C3=C4
Aromatic bonds: C7:C8, C7:C16, C8:C9, C9:C10, C10:C15, C15:C16

Angles: C1–O2–C3 113°, O2–C3–C4 118°, C3–C4–O5 121°, C3–C4–C6 126°, O5–C4–C6 112°, C4–C6–C7 114°, C6–C7–C8 121°, C6–C7–C16 121°, C8–C7–C16 119°, C7–C8–C9 121°, C8–C9–C10 120°, C9–C10–C11 121°, C9–C10–C15 120°, C11–C10–C15 119°, C10–C11–F12 112°, C10–C11–F13 112°, C10–C11–F14 112°, F12–C11–F13 106°, F12–C11–F14 107°, F13–C11–F14 107°, C10–C15–C16 120°, C7–C16–C15 121°

CC(=O)O[C@H]1NC(=O)[C@H]1C1CC1:

23
CC(=O)O[C@H]1NC(=O)[C@H]1C1CC1
C 1.596 1.387 2.720
C 0.762 1.812 1.552
O 0.706 2.924 1.089
O 0.068 0.773 1.042
C -0.752 1.118 -0.070
N -0.028 1.475 -1.262
C -0.496 0.427 -2.016
O -0.340 0.118 -3.165
C -1.289 -0.129 -0.816
C -0.898 -1.484 -0.310
C -0.706 -2.602 -1.298
C 0.477 -2.028 -0.568
H 0.977 0.867 3.447
H 2.359 0.692 2.376
H 2.061 2.257 3.167
H -1.481 1.856 0.254
H 0.449 2.329 -1.499
H -2.363 -0.065 -0.993
H -1.344 -1.752 0.637
H -1.053 -3.583 -1.017
H -0.800 -2.353 -2.344
H 1.161 -1.419 -1.139
H 0.933 -2.616 0.213

Double bonds: C2=O3, C7=O8

Angles: C1–C2–O3 126°, C1–C2–O4 111°, O3–C2–O4 123°, C2–O4–C5 114°, O4–C5–N6 115°, O4–C5–C9 112°, N6–C5–C9 89°, C5–N6–C7 95°, N6–C7–O8 133°, N6–C7–C9 91°, O8–C7–C9 136°, C5–C9–C7 85°, C5–C9–C10 118°, C7–C9–C10 117°, C9–C10–C11 119°, C9–C10–C12 121°, C11–C10–C12 60°, C10–C11–C12 60°, C10–C12–C11 60°

Clc1ccc(/C=C\C=C/c2cccs2)cc1:

27
Clc1ccc(/C=C\C=C/c2cccs2)cc1
Cl -4.516 -1.178 4.230
C -3.580 -0.940 2.793
C -2.399 -0.215 2.859
C -1.651 -0.026 1.705
C -2.065 -0.562 0.480
C -1.304 -0.391 -0.762
C 0.036 -0.317 -0.898
C 1.017 -0.533 0.147
C 2.325 -0.209 0.079
C 2.981 0.542 -0.980
C 2.489 1.497 -1.841
C 3.474 2.012 -2.720
C 4.703 1.450 -2.519
S 4.667 0.299 -1.257
C -3.277 -1.260 0.442
C -4.032 -1.459 1.587
H -2.077 0.206 3.801
H -0.751 0.570 1.752
H -1.900 -0.340 -1.665
H 0.426 -0.153 -1.896
H 0.682 -1.056 1.034
H 2.966 -0.536 0.889
H 1.469 1.845 -1.808
H 3.284 2.771 -3.463
H 5.622 1.654 -3.042
H -3.627 -1.662 -0.499
H -4.962 -2.007 1.553

Double bonds: C6=C7, C8=C9
Aromatic bonds: C2:C3, C2:C16, C3:C4, C4:C5, C5:C15, C10:C11, C10:S14, C11:C12, C12:C13, C13:S14, C15:C16

Angles: Cl1–C2–C3 120°, Cl1–C2–C16 120°, C3–C2–C16 121°, C2–C3–C4 119°, C3–C4–C5 121°, C4–C5–C6 123°, C4–C5–C15 118°, C6–C5–C15 119°, C5–C6–C7 127°, C6–C7–C8 126°, C7–C8–C9 126°, C8–C9–C10 127°, C9–C10–C11 131°, C9–C10–S14 119°, C11–C10–S14 110°, C10–C11–C12 113°, C11–C12–C13 113°, C12–C13–S14 112°, C10–S14–C13 93°, C5–C15–C16 121°, C2–C16–C15 119°

CCC[C@H](O)[C@H](O)[C@@H]1CO1:

24
CCC[C@H](O)[C@H](O)[C@@H]1CO1
C -0.456 -1.157 -3.240
C -0.616 -1.474 -1.761
C 0.136 -0.489 -0.877
C -0.054 -0.770 0.603
O -1.407 -0.588 1.013
C 0.852 0.065 1.513
O 0.509 -0.178 2.859
C 0.773 1.534 1.161
C 0.476 2.557 2.157
O -0.540 2.121 1.238
H -1.001 -1.866 -3.860
H 0.592 -1.190 -3.537
H -0.832 -0.158 -3.465
H -1.670 -1.460 -1.484
H -0.253 -2.485 -1.558
H -0.203 0.528 -1.095
H 1.205 -0.525 -1.112
H 0.156 -1.823 0.804
H -1.587 0.360 0.970
H 1.889 -0.252 1.375
H -0.431 -0.392 2.853
H 1.322 1.831 0.274
H 0.817 3.569 1.991
H 0.322 2.244 3.180

Angles: C1–C2–C3 112°, C2–C3–C4 113°, C3–C4–O5 112°, C3–C4–C6 114°, O5–C4–C6 109°, C4–C6–O7 109°, C4–C6–C8 111°, O7–C6–C8 112°, C6–C8–C9 122°, C6–C8–O10 116°, C9–C8–O10 59°, C8–C9–O10 60°, C8–O10–C9 61°

CC(C)(C)/C=C\C(=O)OC[SiH3]:

27
CC(C)(C)/C=C\C(=O)OC[SiH3]
C 1.761 -1.461 -2.828
C 0.980 -1.198 -1.538
C 1.733 -1.846 -0.373
C -0.415 -1.815 -1.682
C 0.890 0.303 -1.355
C 0.308 1.064 -0.415
C -0.442 0.630 0.780
O -0.660 -0.494 1.159
O -0.882 1.721 1.450
C -1.622 1.433 2.651
Si -2.221 3.075 3.343
H 1.256 -1.017 -3.688
H 2.767 -1.044 -2.769
H 1.846 -2.534 -3.002
H 2.731 -1.417 -0.273
H 1.845 -2.914 -0.566
H 1.197 -1.718 0.563
H -0.948 -1.366 -2.521
H -0.318 -2.884 -1.878
H -1.002 -1.682 -0.779
H 1.386 0.875 -2.134
H 0.380 2.138 -0.513
H -2.450 0.762 2.420
H -0.978 0.904 3.356
H -1.073 3.971 3.579
H -3.155 3.707 2.395
H -2.914 2.809 4.617

Double bonds: C5=C6, C7=O8

Angles: C1–C2–C3 109°, C1–C2–C4 108°, C1–C2–C5 108°, C3–C2–C4 110°, C3–C2–C5 111°, C4–C2–C5 111°, C2–C5–C6 132°, C5–C6–C7 128°, C6–C7–O8 128°, C6–C7–O9 109°, O8–C7–O9 122°, C7–O9–C10 115°, O9–C10–Si11 107°

CN(C)C/C=C\C=O:

19
CN(C)C/C=C\C=O
C 0.804 -1.097 -1.110
N -0.436 -0.345 -1.202
C -0.439 0.464 -2.408
C -0.609 0.503 -0.032
C -0.886 -0.326 1.184
C -0.291 -0.261 2.383
C 0.813 0.641 2.734
O 1.320 0.654 3.836
H 0.800 -1.717 -0.216
H 1.686 -0.438 -1.071
H 0.900 -1.747 -1.978
H -1.385 0.994 -2.494
H 0.378 1.203 -2.418
H -0.323 -0.182 -3.277
H -1.481 1.137 -0.212
H 0.251 1.172 0.110
H -1.676 -1.057 1.041
H -0.609 -0.917 3.183
H 1.183 1.318 1.949

Double bonds: C5=C6, C7=O8

Angles: C1–N2–C3 110°, C1–N2–C4 111°, C3–N2–C4 110°, N2–C4–C5 111°, C4–C5–C6 128°, C5–C6–C7 125°, C6–C7–O8 123°